## Molecules in contact (calculated, gas phase, best geometry found, against the relaxed molecules far apart, ±0.1 kcal/mol)

pair: energy gained on contact (kcal/mol) | closest contact
C=CC/C=N/C with acetaldehyde, CC=O: 4.4 | H···O 2.70 Å
Fc1ccon1 with ethylene, C=C: 2.3 | O···H 2.80 Å
CC[C@@H]1C=N1 with acetaldehyde, CC=O: 4.3 | H···O 2.30 Å
bromide, [Br-] with cyclopentane, C1CCCC1: 6.6 | Br···H 2.97 Å
[SiH3]CCCl with chloroform, ClC(Cl)Cl: 4.6 | Cl···H 2.64 Å
C/C=C/CS with methanethiol, CS: 3.2 | H···H 2.62 Å
COC=N with benzonitrile, N#Cc1ccccc1: 4.8 | N···H 2.43 Å
C[Si](C)(C)CBr with tetrahydrofuran, C1CCOC1: 5.3 | H···O 2.39 Å

22
C=CC/C=N/C and CC=O, energy gained on contact 4.4 kcal/mol
C -2.4937 -1.6889 -2.1668
C -1.2935 -1.1332 -2.0086
C -0.8911 -0.3151 -0.8168
C 0.1854 -1.0034 -0.0341
N 1.3216 -0.4764 0.1670
C 2.2782 -1.2518 0.9350
H -2.7276 -2.2793 -3.0407
H -3.2735 -1.5584 -1.4282
H -0.5339 -1.2826 -2.7683
H -1.7535 -0.1585 -0.1658
H -0.5159 0.6610 -1.1244
H -0.0578 -2.0007 0.3531
H 1.8821 -2.2172 1.2659
H 2.5859 -0.6765 1.8077
H 3.1666 -1.4193 0.3283
C 0.5315 2.8353 0.8151
C -0.0128 1.8452 1.7940
O -1.1742 1.5190 1.8644
H 1.2556 2.3201 0.1826
H 1.0599 3.6263 1.3482
H -0.2680 3.2566 0.2124
H 0.7288 1.3979 2.4799

14
Fc1ccon1 and C=C, energy gained on contact 2.3 kcal/mol
F 1.4576 -1.3040 -1.4287
C 0.7182 -1.3707 -0.3438
C -0.6409 -1.7564 -0.2881
C -0.9035 -1.6433 1.0331
O 0.1851 -1.2333 1.7047
N 1.2338 -1.0586 0.8077
H -1.2882 -2.0513 -1.0909
H -1.7833 -1.8110 1.6275
C -0.2888 2.0202 0.1450
C 0.6262 2.0535 -0.8213
H -0.1149 1.4739 1.0619
H -1.2298 2.5437 0.0485
H 0.4604 2.6038 -1.7367
H 1.5681 1.5336 -0.7188

19
CC[C@@H]1C=N1 and CC=O, energy gained on contact 4.3 kcal/mol
C 1.3754 -2.5397 -1.9614
C 0.0335 -2.0858 -1.3975
C -0.1618 -0.6029 -1.5496
C 0.1823 0.3415 -0.5055
N -1.0588 0.1306 -0.5384
H 1.4672 -2.2684 -3.0132
H 1.4912 -3.6194 -1.8844
H 2.1994 -2.0705 -1.4244
H -0.7785 -2.6087 -1.9075
H -0.0379 -2.3410 -0.3395
H -0.2465 -0.2399 -2.5689
H 0.8742 0.9235 0.0856
C -1.3770 2.2976 2.2628
C 0.0465 2.5778 2.6231
O 1.0058 2.2249 1.9762
H -1.9045 3.2460 2.1496
H -1.8557 1.7696 3.0890
H -1.4555 1.7118 1.3510
H 0.2006 3.1532 3.5530